Reaction enthalpies from bond strengths (computed, gas phase, 298.15 K, bond dissociation enthalpies in kJ/mol, ±2 kJ/mol):

C=CC(CN)CC(C=C)c1ccncc1 + OO -> C=CC(CO)c1ccncc1 + C=CC(O)CN; broken C-C in C=CC(CN)CC(C=C)c1ccncc1 323, O-O in OO 210; formed C-O in C=CC(CO)c1ccncc1 397, C-O in C=CC(O)CN 354; ΔH 533 - 751 = -218 kJ/mol

C=CC(Cl)CC(C=C)C=C + OO -> C=CC(O)Cl + C=CC(C=C)CO; broken C-C in C=CC(Cl)CC(C=C)C=C 318, O-O in OO 210; formed C-O in C=CC(O)Cl 342, C-O in C=CC(C=C)CO 401; ΔH 528 - 743 = -215 kJ/mol